Computed bond dissociation enthalpy by substituent (gas phase, 298.15 K, from a machine-learned potential, ±0.6 kcal/mol)

substituent,molecule,product,bond dissociation enthalpy (kcal/mol)
methoxycarbonyl,COC(=O)c1ccccc1C(C)=O,COC(=O)c1[c]cccc1C(C)=O + [H],113.6
carbamoyl,CC(=O)c1ccccc1C(N)=O,CC(=O)c1ccc[c]c1C(N)=O + [H],111.4
formyl,CC(=O)c1ccccc1C=O,CC(=O)c1ccc[c]c1C=O + [H],114.0
tert-butyl,CC(=O)c1ccccc1C(C)(C)C,CC(=O)c1ccc[c]c1C(C)(C)C + [H],110.1
nitro,CC(=O)c1ccccc1[N+](=O)[O-],CC(=O)c1ccc[c]c1[N+](=O)[O-] + [H],115.4
methylsulfonyl,CC(=O)c1ccccc1S(C)(=O)=O,CC(=O)c1ccc[c]c1S(C)(=O)=O + [H],115.0
chloro,CC(=O)c1ccccc1Cl,CC(=O)c1ccc[c]c1Cl + [H],114.3
hydroxymethyl,CC(=O)c1ccccc1CO,CC(=O)c1ccc[c]c1CO + [H],112.9
acetoxy,CC(=O)Oc1ccccc1C(C)=O,CC(=O)Oc1[c]cccc1C(C)=O + [H],114.8
aminomethyl,CC(=O)c1ccccc1CN,CC(=O)c1ccc[c]c1CN + [H],112.5
isopropyl,CC(=O)c1ccccc1C(C)C,CC(=O)c1ccc[c]c1C(C)C + [H],111.3
acetamido,CC(=O)Nc1ccccc1C(C)=O,CC(=O)Nc1[c]cccc1C(C)=O + [H],112.6
trifluoromethyl,CC(=O)c1ccccc1C(F)(F)F,CC(=O)c1ccc[c]c1C(F)(F)F + [H],113.8
hydroxy,CC(=O)c1ccccc1O,CC(=O)c1ccc[c]c1O + [H],115.1
methyl,CC(=O)c1ccccc1C,CC(=O)c1ccc[c]c1C + [H],112.5
amino,CC(=O)c1ccccc1N,CC(=O)c1ccc[c]c1N + [H],113.4
cyclopropyl,CC(=O)c1ccccc1C1CC1,CC(=O)c1ccc[c]c1C1CC1 + [H],111.9
dimethylamino,CC(=O)c1ccccc1N(C)C,CC(=O)c1ccc[c]c1N(C)C + [H],111.8
cyano,CC(=O)c1ccccc1C#N,CC(=O)c1ccc[c]c1C#N + [H],114.5
acetyl,CC(=O)c1ccccc1C(C)=O,CC(=O)c1[c]cccc1C(C)=O + [H],113.0